**Bond dissociation enthalpy by substituent, calculated (gas phase, 298.15 K, from a machine-learned potential, ±0.5 kcal/mol)**

substituent: molecule | product | bond dissociation enthalpy (kcal/mol)
- acetyl: CC(=O)c1cccc(C(C)=O)c1 | CC(=O)c1[c]ccc(C(C)=O)c1 + [H] | 112.0
- isopropyl: CC(=O)c1cccc(C(C)C)c1 | CC(=O)c1cc[c]c(C(C)C)c1 + [H] | 112.2
- aminomethyl: CC(=O)c1cccc(CN)c1 | CC(=O)c1cc[c]c(CN)c1 + [H] | 112.7
- H: acetophenone, CC(=O)c1ccccc1 | CC(=O)c1cc[c]cc1 + [H] | 112.8
- trifluoromethyl: CC(=O)c1cccc(C(F)(F)F)c1 | CC(=O)c1cc[c]c(C(F)(F)F)c1 + [H] | 114.4

- acetyl: CC(=O)c1ccncc1CO | CC(=O)c1[c]cncc1CO + [H] | 111.9
- H: 3-hydroxymethylpyridine, OCc1cccnc1 | OCc1c[c]cnc1 + [H] | 113.1
- phenyl: OCc1cnccc1-c1ccccc1 | OCc1cnc[c]c1-c1ccccc1 + [H] | 113.3
- formyl: O=Cc1ccncc1CO | O=Cc1[c]cncc1CO + [H] | 113.5
- trifluoromethyl: OCc1cnccc1C(F)(F)F | OCc1cnc[c]c1C(F)(F)F + [H] | 114.5